Computed geometry and vibrations (isolated molecules, Å, at the energy minimum):

C=C/N=C\C=C/OC(F)(F)F, C6H6F3NO:

Harmonic vibrations (cm^-1): 19, 33, 51, 85, 99, 189, 214, 313, 387, 431, 452, 504, 533, 623, 625, 678, 734, 761, 778, 896, 929, 934, 935, 956, 978, 1066, 1140, 1182, 1219, 1253, 1279, 1325, 1344, 1401, 1438, 1464, 1625, 1660, 1700, 3134, 3154, 3166, 3218, 3240, 3265
Zero-point energy: 73.5 kcal/mol
Entropy at 298.15 K (vibrations below 60 cm^-1 counted as 60): 439.9 J/(mol K)
Rotational constants (GHz): 3.948, 0.368, 0.357

17
C6H6F3NO
C -3.343 1.023 2.107
C -2.225 0.540 1.556
N -1.775 1.060 0.341
C -0.690 0.629 -0.197
C 0.225 -0.391 0.305
C 1.330 -0.759 -0.348
O 1.653 -0.180 -1.557
C 2.815 -0.594 -2.111
F 3.858 -0.348 -1.320
F 2.975 0.053 -3.244
F 2.811 -1.903 -2.357
H -3.893 1.810 1.614
H -3.708 0.635 3.046
H -1.676 -0.253 2.054
H -0.416 1.083 -1.143
H 0.043 -0.894 1.241
H 2.017 -1.510 0.013

C=C/N=C\C=C\OC(F)(F)F, C6H6F3NO:

Harmonic vibrations (cm^-1): 22, 55, 69, 78, 120, 166, 224, 309, 316, 425, 464, 467, 475, 626, 627, 680, 720, 740, 837, 901, 925, 932, 933, 960, 978, 1123, 1175, 1179, 1220, 1245, 1298, 1327, 1345, 1370, 1422, 1454, 1637, 1664, 1708, 3110, 3133, 3166, 3206, 3223, 3265
Zero-point energy: 73.4 kcal/mol
Entropy at 298.15 K (vibrations below 60 cm^-1 counted as 60): 441.3 J/(mol K)
Rotational constants (GHz): 3.897, 0.346, 0.336

17
C6H6F3NO
C -0.099 -0.838 -4.021
C -0.090 -0.617 -2.703
N 0.385 0.600 -2.207
C 0.401 0.825 -0.943
C -0.025 -0.039 0.150
C 0.079 0.408 1.402
O -0.321 -0.387 2.452
C -0.165 0.148 3.684
F -0.595 -0.730 4.562
F 1.110 0.433 3.944
F -0.855 1.278 3.826
H 0.260 -0.079 -4.700
H -0.462 -1.771 -4.421
H -0.452 -1.383 -2.024
H 0.786 1.796 -0.641
H -0.423 -1.027 -0.022
H 0.465 1.384 1.662

C=C/N=C/C=C/c1ccc(C)cc1, C12H13N:

Harmonic vibrations (cm^-1): 14, 30, 60, 70, 88, 161, 178, 239, 257, 286, 316, 381, 390, 414, 498, 518, 552, 608, 652, 714, 726, 778, 818, 846, 862, 877, 916, 961, 965, 969, 985, 990, 1008, 1013, 1038, 1064, 1132, 1175, 1192, 1203, 1237, 1244, 1283, 1322, 1328, 1332, 1346, 1377, 1418, 1438, 1447, 1494, 1502, 1553, 1612, 1630, 1660, 1661, 1690, 3014, 3040, 3089, 3104, 3129, 3137, 3166, 3169, 3171, 3186, 3188, 3198, 3266
Zero-point energy: 134.9 kcal/mol
Entropy at 298.15 K (vibrations below 60 cm^-1 counted as 60): 476.9 J/(mol K)
Rotational constants (GHz): 4.150, 0.234, 0.222

26
C12H13N
C -4.386 -4.517 0.636
C -3.617 -3.551 1.146
N -2.749 -2.816 0.339
C -2.040 -1.920 0.926
C -1.102 -1.100 0.196
C -0.356 -0.165 0.813
C 0.624 0.723 0.195
C 0.861 0.754 -1.187
C 1.805 1.611 -1.722
C 2.551 2.471 -0.909
C 3.569 3.396 -1.512
C 2.315 2.444 0.462
C 1.365 1.584 1.005
H -4.347 -4.742 -0.420
H -5.052 -5.084 1.267
H -3.647 -3.314 2.210
H -2.119 -1.747 2.006
H -1.035 -1.285 -0.868
H -0.479 -0.048 1.886
H 0.300 0.107 -1.846
H 1.971 1.618 -2.792
H 4.061 3.992 -0.746
H 3.102 4.076 -2.224
H 4.334 2.835 -2.049
H 2.876 3.100 1.113
H 1.197 1.579 2.074